**Tautomeric equilibria (calculated, gas phase, 298.15 K, ±0.018 eV)**

| tautomer A | tautomer B | ΔH (A to B) (eV) | ΔG (A to B) (eV) | B at equilibrium (%) |
| --- | --- | --- | --- | --- |
| N#CCC(N)CC(N)=O | N#CCC(N)C=C(N)O | 0.815 | 0.831 | <1 |
| N#CCC(N)CC(N)=O | N#CCC(N)CC(=N)O | 0.569 | 0.556 | <1 |
| NC(=O)CC(N)CC=O | NC(O)=CC(N)C=CO | 1.295 | 1.308 | <1 |
| NC(=O)CC(N)CC=O | N=C(O)CC(N)C=CO | 0.939 | 0.952 | <1 |
| NC(=O)CC(N)CC=O | NC(O)=CC(N)CC=O | 0.843 | 0.856 | <1 |
| NC(=O)CC(N)CC=O | N=C(O)CC(N)CC=O | 0.470 | 0.492 | <1 |
| NC(=O)CC(N)CCO | NC(O)=CC(N)CCO | 1.003 | 1.038 | <1 |
| NC(=O)CC(N)CCO | N=C(O)CC(N)CCO | 0.497 | 0.538 | <1 |
| NC(CBr)C[N+](=O)[O-] | NC(C=[N+]([O-])O)CBr | 0.512 | 0.522 | <1 |
| NC(CC=O)CC=O | NC(C=CO)CC=O | 0.284 | 0.319 | <1 |
| NC(CC=O)CC=O | NC(C=CO)C=CO | 0.597 | 0.619 | <1 |
| NC(CF)CC=O | NC(C=CO)CF | 0.156 | 0.191 | <1 |